## Acidities (computed, isolated molecules, 298.15 K, machine-learned potential, ±0.5 kcal/mol)

### COC(=O)CC#CCSC

ion formed: atom; deprotonation enthalpy (kcal/mol)
COC(=O)[CH-]C#CCSC: C; 350.2

### COCC#CCC(N)=O

COCC#C[CH-]C(N)=O: C; 352.5
COCC#CCC([NH-])=O: N; 355.1

### COCC#CCC=O

COCC#C[CH-]C=O: C; 344.8

### COCC#CCCN

COCC#CCC[NH-]: N; 390.3